Calculated positions (Å) and forces (kcal/mol/Å, ±0.2), distorted molecules. Atoms in the order of the SMILES, hydrogens last

**N#CCC[C@@H](O)B(O)O**

Energy above the relaxed shape: 139.4 kcal/mol

atom x y z Fx Fy Fz
N1 -3.074 0.275 -1.189 67.8 -17.2 144.4
C2 -2.551 0.165 -0.073 -111.1 42.2 -206.1
C3 -1.872 0.113 1.123 50.9 -21.5 30.4
C4 -0.413 -0.339 0.752 -50.8 -194.9 -90.8
C5 0.365 0.098 -0.663 -85.9 -29.5 86.8
O6 0.507 1.313 -0.162 -52.2 274.5 -21.4
B7 1.803 -0.323 -0.675 -44.6 -195.1 -9.2
O8 1.969 -1.776 -0.756 -338.3 64.4 36.1
O9 2.870 0.307 -0.421 37.3 138.5 4.2
H10 -2.449 -0.653 1.751 32.8 30.0 -4.6
H11 -1.577 1.054 1.568 -34.1 12.5 10.9
H12 -0.600 -1.512 0.469 7.2 45.1 22.8
H13 0.041 -0.447 1.680 48.7 12.8 24.7
H14 -0.256 -0.016 -1.541 -4.0 -4.8 -2.6
H15 -0.367 2.061 -0.316 86.8 -82.0 9.7
H16 2.760 -1.761 -0.864 353.6 -27.6 -44.3
H17 2.492 1.280 -0.432 36.0 -47.1 9.0

**C=C/C=C(\CC(C)=O)C(=O)F**

Energy above the relaxed shape: 226.2 kcal/mol

atom x y z Fx Fy Fz
C1 1.053 3.388 0.578 50.6 9.2 34.2
C2 0.684 2.084 0.603 91.6 145.2 -389.7
C3 0.436 1.396 -0.780 10.5 65.0 116.1
C4 -0.324 0.316 -0.907 68.7 78.9 135.7
C5 -0.707 -0.415 0.257 -92.8 -115.3 109.6
C6 0.058 -1.877 0.658 159.0 240.7 -224.0
C7 -0.629 -2.886 1.057 -60.5 -218.8 190.6
O8 1.193 -1.898 0.056 -63.6 -16.3 68.2
C9 -0.379 -0.039 -2.148 -245.0 -430.5 203.9
O10 -1.135 -1.363 -2.050 84.5 133.0 -64.4
F11 -0.100 0.515 -3.062 96.0 173.2 -316.5
H12 1.426 3.995 -0.249 -12.4 -14.1 -7.4
H13 1.421 3.866 1.541 -27.9 -13.4 -21.7
H14 0.443 1.823 1.384 -97.5 -138.6 316.0
H15 0.752 1.925 -1.632 14.2 17.1 -15.5
H16 -1.855 -0.743 0.239 53.8 15.7 -8.9
H17 -0.672 -0.079 1.332 7.5 32.6 -32.8
H18 -1.239 -3.450 0.405 -29.4 9.3 -21.7
H19 -1.065 -2.828 2.188 6.6 8.3 -65.7
H20 0.142 -3.705 1.278 -14.0 18.9 -6.1

**CP(C)c1cccc([S@@](C)=O)c1**

Energy above the relaxed shape: 21.7 kcal/mol

atom x y z Fx Fy Fz
C1 -0.048 -1.122 -3.060 34.1 -3.7 19.6
P2 -0.488 0.551 -2.594 25.4 31.2 20.2
C3 -2.151 0.344 -1.956 -72.1 -16.2 -39.0
C4 0.412 0.654 -0.950 -12.3 -17.7 2.9
C5 1.247 1.694 -0.627 -21.0 59.1 -110.7
C6 1.920 1.796 0.515 62.5 28.2 81.2
C7 1.800 0.881 1.548 -64.0 -45.2 -40.1
C8 0.848 -0.196 1.295 44.7 16.9 6.0
S9 0.650 -1.575 2.468 -7.9 28.1 6.0
C10 -0.408 -0.566 3.560 -2.1 -5.3 23.9
O11 -0.269 -2.556 1.863 -1.1 -4.1 -4.0
C12 0.258 -0.313 0.056 -37.8 -31.5 -12.4
H13 -0.244 -1.841 -2.291 -10.3 -11.1 9.7
H14 1.039 -1.206 -3.232 -10.2 7.0 -4.7
H15 -0.570 -1.353 -3.938 -15.7 -13.1 -30.6
H16 -2.882 0.104 -2.896 39.0 14.7 45.8
H17 -2.577 1.271 -1.501 12.7 -17.6 -6.3
H18 -2.302 -0.530 -1.300 4.4 10.6 0.1
H19 1.344 2.554 -1.418 -0.4 -39.5 35.1
H20 2.630 2.634 0.694 -16.6 -13.1 -8.0
H21 2.254 0.963 2.488 18.7 4.6 23.2
H22 -0.779 -1.174 4.401 10.3 -0.1 -7.4
H23 0.050 0.347 3.963 4.9 -8.9 -7.2
H24 -1.273 -0.299 2.986 -9.0 4.2 -12.6
H25 -0.444 -1.185 -0.124 24.0 22.4 9.3

**NC(=O)[C@@H]1C=C1c1ccc(C(F)(F)F)cc1**

Energy above the relaxed shape: 9.9 kcal/mol

atom x y z Fx Fy Fz
N1 3.277 -1.601 0.656 1.7 -4.3 11.6
C2 2.406 -2.598 0.382 3.5 -53.0 3.9
O3 2.416 -3.677 0.988 -1.4 27.2 -5.6
C4 1.490 -2.436 -0.789 19.5 62.8 1.7
C5 1.835 -1.402 -1.876 -24.0 2.0 19.6
C6 0.877 -1.060 -1.022 37.0 -8.5 -32.3
C7 -0.073 -0.089 -0.520 34.3 7.0 -60.6
C8 -0.273 1.112 -1.228 -20.7 -19.9 53.3
C9 -1.200 1.987 -0.691 3.4 43.3 -46.6
C10 -1.935 1.703 0.407 -11.9 -58.2 49.6
C11 -2.923 2.656 0.984 0.5 15.1 9.3
F12 -3.466 3.425 0.036 -0.3 1.1 4.7
F13 -3.939 2.063 1.648 16.8 6.0 -7.7
F14 -2.290 3.485 1.867 -14.7 -10.4 -10.4
C15 -1.735 0.449 1.070 -25.1 44.8 6.5
C16 -0.781 -0.397 0.583 -18.2 -30.9 40.2
H17 3.188 -0.732 0.192 -0.3 14.2 -5.2
H18 3.833 -1.662 1.499 -5.6 -1.2 -7.7
H19 0.939 -3.271 -1.070 -17.0 -34.6 -2.6
H20 2.451 -1.252 -2.769 -9.5 -0.4 14.9
H21 0.259 1.341 -2.089 19.8 6.9 -31.2
H22 -1.404 2.943 -1.198 5.8 -12.0 4.6
H23 -2.332 0.227 1.960 7.4 -1.2 -10.0
H24 -0.604 -1.360 1.056 -1.0 4.3 0.2

**SC1=CCC[C@@H]1[C@@H]1CO1**

Energy above the relaxed shape: 103.8 kcal/mol

atom x y z Fx Fy Fz
S1 1.278 0.171 -2.633 372.9 98.7 155.6
C2 1.039 0.139 -0.744 -56.0 65.0 -86.2
C3 1.849 -0.026 0.245 83.4 -85.7 -5.6
C4 1.275 0.046 1.570 -66.2 64.1 -5.4
C5 -0.012 1.096 1.230 8.0 -70.1 100.5
C6 -0.179 0.807 -0.174 -144.1 -0.6 -72.2
C7 -1.478 -0.169 -0.293 -1.1 84.5 8.3
C8 -1.303 -1.515 -0.604 -46.5 -131.5 -4.0
O9 -1.782 -0.600 -1.620 19.7 -18.9 -2.7
H10 0.304 -0.107 -2.913 -367.1 -103.5 -93.8
H11 2.793 -0.559 0.062 -2.2 10.6 6.6
H12 1.892 0.620 2.153 38.2 21.2 46.3
H13 0.938 -0.839 2.097 2.8 -6.3 -8.4
H14 0.165 2.133 1.443 13.2 6.4 5.9
H15 -0.865 0.720 1.990 33.8 23.7 -47.2
H16 -0.722 1.709 -0.705 45.9 -30.5 8.4
H17 -2.447 0.237 0.115 33.2 -12.1 9.0
H18 -2.094 -2.428 -0.297 42.0 64.5 -15.8
H19 -0.325 -2.008 -0.770 -9.9 20.7 0.7

**OCC[C@H]1C=C[C@@H](c2cccs2)C=C1**

Energy above the relaxed shape: 100.2 kcal/mol

atom x y z Fx Fy Fz
O1 0.059 -2.122 -2.132 13.3 117.9 68.9
C2 -0.251 -2.574 -0.771 -55.1 -101.1 -73.7
C3 0.958 -2.851 0.035 -24.3 -27.9 71.9
C4 1.470 -1.614 0.729 -9.5 51.1 37.9
C5 1.899 -0.434 -0.232 70.7 -180.6 -3.6
C6 1.568 0.786 -0.258 -56.4 53.8 58.2
C7 0.493 1.224 0.896 91.0 77.6 -123.2
C8 -0.623 1.806 0.026 -34.7 65.6 27.6
C9 -1.000 3.211 0.033 98.7 -24.1 65.4
C10 -2.088 3.446 -0.736 -67.2 74.3 -7.8
C11 -2.735 2.383 -1.223 18.5 -46.0 -10.7
S12 -1.879 0.902 -0.886 26.5 29.2 20.1
C13 0.109 0.172 1.722 -130.4 163.5 82.9
C14 0.315 -1.034 1.728 102.5 -193.6 -28.0
H15 0.225 -1.068 -1.851 -7.7 -87.5 -45.5
H16 -0.818 -3.598 -1.096 31.1 44.1 30.2
H17 -1.050 -2.022 -0.305 1.7 16.6 5.9
H18 0.674 -3.568 1.022 13.8 32.4 -65.6
H19 1.672 -3.354 -0.591 11.0 -5.1 -0.9
H20 2.383 -1.952 1.328 -25.3 18.4 -13.1
H21 2.698 -0.963 -0.885 -29.0 37.3 8.6
H22 1.988 1.404 -1.004 0.4 27.8 -8.0
H23 1.100 2.038 1.464 -37.8 -21.7 -18.2
H24 -0.433 4.097 0.699 -33.7 -64.5 -46.5
H25 -2.597 4.439 -0.791 18.1 -18.9 -3.8
H26 -3.539 2.362 -1.905 -18.2 -1.0 -9.3
H27 -0.742 0.661 2.399 37.7 -34.5 -16.8
H28 -0.070 -1.706 2.479 -5.9 -3.1 -3.1